**Conformers (computed, gas phase, atoms numbered as in the SMILES, hydrogens last, from a machine-learned potential, ±0.004 eV)**

C=C[C@@H](N/C=C/[SiH3])C1CC1:

conformer: shape, energy above the lowest (eV)
1: C1-C2-C3-N4 122°; C2-C3-N4-C5 -63°; C3-N4-C5-C6 -155°; C2-C3-C8-C9 156°, 0.000
2: C1-C2-C3-N4 9°; C2-C3-N4-C5 -159°; C3-N4-C5-C6 -154°; C2-C3-C8-C9 153°, 0.028
3: C1-C2-C3-N4 18°; C2-C3-N4-C5 -141°; C3-N4-C5-C6 -10°; C2-C3-C8-C9 -81°, 0.031
4: C1-C2-C3-N4 -5°; C2-C3-N4-C5 77°; C3-N4-C5-C6 -157°; C2-C3-C8-C9 159°, 0.066
5: C1-C2-C3-N4 -144°; C2-C3-N4-C5 69°; C3-N4-C5-C6 -17°; C2-C3-C8-C9 155°, 0.074

C=C[C@@H](N/C=C\[SiH3])C1CC1:

1: C1-C2-C3-N4 -10°; C2-C3-N4-C5 -69°; C3-N4-C5-C6 157°; C2-C3-C8-C9 -47°, 0.000
2: C1-C2-C3-N4 2°; C2-C3-N4-C5 -82°; C3-N4-C5-C6 156°; C2-C3-C8-C9 -94°, 0.023
3: C1-C2-C3-N4 124°; C2-C3-N4-C5 -63°; C3-N4-C5-C6 156°; C2-C3-C8-C9 34°, 0.025
4: C1-C2-C3-N4 -117°; C2-C3-N4-C5 -105°; C3-N4-C5-C6 157°; C2-C3-C8-C9 -161°, 0.047
5: C1-C2-C3-N4 127°; C2-C3-N4-C5 71°; C3-N4-C5-C6 -152°; C2-C3-C8-C9 46°, 0.063